Bonds broken and formed, computed (gas phase, 298.15 K, bond dissociation enthalpies in kJ/mol, ±1.9 kJ/mol)

CC(=O)N(C)CS + hydrogen sulfide (S) -> methanethiol (CS) + CC(=O)NCS: ΔH -4.8 kJ/mol
  broken: C-N in CC(=O)N(C)CS 375.1, S-H in hydrogen sulfide (S) 380.5
  formed: C-S in methanethiol (CS) 311.1, N-H in CC(=O)NCS 449.3